## Tautomeric equilibria, computed (gas phase, 298.15 K, machine-learned potential, ±0.016 eV)

tautomer A: tautomer B; ΔH (A to B) (eV); ΔG (A to B) (eV)
CC(=O)NC1CCS1: C=C(O)NC1CCS1; 0.971; 1.021
CC(=O)NC1CCS1: CC(O)=NC1CCS1; 0.496; 0.549
C=C(O)CBr: CC(=O)CBr; -0.437; -0.479
C=C(O)CBr: CC(O)=CBr; -0.152; -0.151
CCc1nc(OC)co1: CC=C1NC(OC)=CO1; 1.136; 1.139
CC(O)C(=O)OCF: C=C(O)C(O)OCF; 0.991; 0.999
CC(O)C(=O)OCF: CC(=O)C(O)OCF; 0.413; 0.398
CC(O)C(=O)OCF: CC(O)=C(O)OCF; 1.020; 1.014
OCCc1nnc[nH]1: OCCc1nc[nH]n1; -0.218; -0.215
OCCc1nnc[nH]1: OCCc1ncn[nH]1; -0.240; -0.236
OCCc1nnc[nH]1: OCC=C1NC=NN1; 0.956; 0.933
OCCc1nnc[nH]1: OCC=C1N=CNN1; 1.275; 1.272
COC(=S)CC=O: COC(=S)C=CO; -0.196; -0.135
COC(=S)CC=O: COC(S)=CC=O; 0.206; 0.255